# Reaction enthalpies from bond strengths, calculated (isolated molecules, 298.15 K, bond dissociation enthalpies in kcal/mol, machine-learned potential, ±0.5 kcal/mol)

CC(=O)Nc1ccc2cccc(CO)c2c1 + O (water) -> CO (methanol) + O=CNc1ccc2cccc(CO)c2c1: ΔH 20.8 kcal/mol
  broken: C-C in CC(=O)Nc1ccc2cccc(CO)c2c1 87.9, O-H in O (water) 118.6
  formed: C-O in CO (methanol) 91.8, C-H in O=CNc1ccc2cccc(CO)c2c1 93.9

NCCc1cccc([N+](=O)[O-])c1 + OO (hydrogen peroxide) -> NO (hydroxylamine) + O=[N+]([O-])c1cccc(CCO)c1: ΔH -21.8 kcal/mol
  broken: N-C in NCCc1cccc([N+](=O)[O-])c1 86.8, O-O in OO (hydrogen peroxide) 50.1
  formed: N-O in NO (hydroxylamine) 63.6, C-O in O=[N+]([O-])c1cccc(CCO)c1 95.1

OCc1cc(Cl)ccn1 + F (hydrogen fluoride) -> FCc1cc(Cl)ccn1 + O (water): ΔH 1.3 kcal/mol
  broken: C-O in OCc1cc(Cl)ccn1 84.5, F-H in F (hydrogen fluoride) 136.3
  formed: C-F in FCc1cc(Cl)ccn1 100.9, O-H in O (water) 118.6

COCC(C)(C)C + O (water) -> CC(C)(C)O (tert-butanol) + COC (dimethyl ether): ΔH 10.9 kcal/mol
  broken: C-C in COCC(C)(C)C 84.5, O-H in O (water) 118.6
  formed: C-O in CC(C)(C)O (tert-butanol) 96.1, C-H in COC (dimethyl ether) 96.1